Distorted molecules, calculated positions (Å) and forces (meV/Å, ±9). Atoms in the order of the SMILES, hydrogens last

# C#C/C=C\C(=O)OCF

Energy above the relaxed shape: 1206 meV

14
positions, forces
C -2.449 2.255 -0.812 -48 19 -52
C -1.599 1.964 -0.006 58 -24 57
C -0.632 1.720 1.004 -31 52 33
C 0.226 0.688 1.060 -113 5 -49
C 0.290 -0.375 0.044 -316 1106 844
O -0.376 -0.470 -0.948 38 80 -59
O 1.243 -1.290 0.405 -1023 1776 -690
C 1.349 -2.175 -0.613 5115 -6577 4965
F 2.311 -1.932 -1.473 483 1558 -1821
H -3.183 2.478 -1.545 2 -3 4
H -0.599 2.448 1.805 4 5 -14
H 0.918 0.611 1.884 8 -5 9
H 0.507 -2.619 -0.976 -2422 -77 -1498
H 1.902 -3.143 0.059 -1756 2085 -1727

# COC[C@@H]1C[C@@H]1/C=C/P(C)C

Energy above the relaxed shape: 2009 meV

28
positions, forces
C 3.215 1.257 1.010 -3779 116 -40
O 2.428 0.100 1.473 836 296 -2268
C 2.214 -0.930 0.381 3719 1927 692
C 1.358 -1.904 0.982 -1839 -3448 -850
C 0.481 -2.834 -0.032 1120 6268 -513
C -0.151 -1.742 0.918 1961 -3206 244
C -0.667 -0.471 0.529 -770 651 -2703
C -0.926 -0.111 -0.736 -356 -521 -2938
P -1.450 1.560 -1.417 -511 -956 1351
C -2.012 2.275 0.196 -2030 2749 -1073
C -3.157 1.116 -2.119 840 2307 226
H 3.261 1.930 1.833 168 289 772
H 4.150 1.045 0.659 2611 -1151 -625
H 2.736 1.855 0.182 -125 -867 609
H 1.876 -0.441 -0.513 -755 315 -267
H 3.248 -1.352 0.063 -1461 457 808
H 1.813 -2.528 1.751 -322 548 188
H 0.460 -3.853 0.041 -414 -2200 780
H 0.640 -2.435 -1.063 -315 -669 852
H -0.609 -2.242 1.739 -501 75 687
H -0.784 0.296 1.229 -80 746 1460
H -0.803 -0.841 -1.647 -104 1003 2022
H -2.716 1.643 0.772 67 271 -631
H -2.582 3.331 -0.176 1347 -2776 1340
H -1.249 2.563 0.907 485 174 -245
H -3.660 2.019 -2.578 415 -739 1123
H -3.742 0.552 -1.436 -719 -137 688
H -2.985 0.539 -2.959 511 -1523 -1688